**Electron affinities of radicals, computed (gas phase, 298.15 K, from a machine-learned potential, ±0.5 kcal/mol)**

radical	anion	electron affinity (kcal/mol)
C=C[C](O)C(=O)OCC(=O)OC	C=C[C-](O)C(=O)OCC(=O)OC	37.3
C=CC([O])C(=O)OCC(=O)OC	C=CC([O-])C(=O)OCC(=O)OC	61.0
C=CC(O)C(=O)O[CH]C(=O)OC	C=CC(O)C(=O)O[CH-]C(=O)OC	48.0
C=C[N]C(C=C)C=C	C=C[N-]C(C=C)C=C	33.9
CC([CH]C(=O)O)CCl	CC([CH-]C(=O)O)CCl	49.7
CC(CCl)CC([O])=O	CC(CCl)CC(=O)[O-]	84.3
[CH2]S(=O)(=O)C=CCC	[CH2-]S(=O)(=O)C=CCC	51.3
[NH]C(=O)c1cccc(S(N)(=O)=O)c1	[NH-]C(=O)c1cccc(S(N)(=O)=O)c1	80.7
[NH]S(=O)(=O)c1cccc(C(N)=O)c1	[NH-]S(=O)(=O)c1cccc(C(N)=O)c1	83.8